## Computed isomers (gas phase, 298.15 K, machine-learned potential, ±0.4 kcal/mol)

### C10H14F2O

{"isomer": "C=CO[C@@H](/C=C/C(F)F)C1CCC1", "enthalpy_above_the_lowest_of_these_kcal_per_mol": 0.0}
{"isomer": "C=CO[C@@H](/C=C\\C(F)F)C1CCC1", "enthalpy_above_the_lowest_of_these_kcal_per_mol": 2.0}

### C8H15NO

{"isomer": "CC(C)[C@@H]1CC[C@@H](N)C1=O", "enthalpy_above_the_lowest_of_these_kcal_per_mol": 0.0}
{"isomer": "C=CCN(C)C(=O)CCC", "enthalpy_above_the_lowest_of_these_kcal_per_mol": 12.6}
{"isomer": "C1CC[C@@H]2CNC[C@@H]2OC1", "enthalpy_above_the_lowest_of_these_kcal_per_mol": 17.8}
{"isomer": "O[C@@H]1CCN[C@@H]2CC[C@@H]2C1", "enthalpy_above_the_lowest_of_these_kcal_per_mol": 26.1}
{"isomer": "CC(=O)C/C=C/CN(C)C", "enthalpy_above_the_lowest_of_these_kcal_per_mol": 28.9}
{"isomer": "CC(C)C(=C=O)CN(C)C", "enthalpy_above_the_lowest_of_these_kcal_per_mol": 33.1}
{"isomer": "C=C(C)[C@@H](C=O)CN(C)C", "enthalpy_above_the_lowest_of_these_kcal_per_mol": 33.4}
{"isomer": "CN(C)[C@@]12CCO[C@@H]1CC2", "enthalpy_above_the_lowest_of_these_kcal_per_mol": 38.6}

### C3H7BrO3S

{"isomer": "C[C@@H](Br)OS(C)(=O)=O", "enthalpy_above_the_lowest_of_these_kcal_per_mol": 0.0}
{"isomer": "CS(=O)(=O)C[C@@H](O)Br", "enthalpy_above_the_lowest_of_these_kcal_per_mol": 3.2}
{"isomer": "CS(=O)(=O)OCCBr", "enthalpy_above_the_lowest_of_these_kcal_per_mol": 3.8}
{"isomer": "C[S@@](=O)CC(O)(O)Br", "enthalpy_above_the_lowest_of_these_kcal_per_mol": 6.2}
{"isomer": "CS(=O)(=O)[C@@H](Br)CO", "enthalpy_above_the_lowest_of_these_kcal_per_mol": 9.4}
{"isomer": "CS(=O)(=O)COCBr", "enthalpy_above_the_lowest_of_these_kcal_per_mol": 17.7}